## Proton affinities (calculated, gas phase, 298.15 K, ±2 kJ/mol)

### CN(C)c1cc(=O)cco1

ion formed             atom  proton affinity (kJ/mol)
C[NH+](C)c1cc(=O)cco1  N     866

### COC(=O)c1cc(=O)cco1

ion formed               atom  proton affinity (kJ/mol)
COC(=[OH+])c1cc(=O)cco1  O     807
C[OH+]C(=O)c1cc(=O)cco1  O     721

### COCc1cc(=O)cco1

ion formed           atom  proton affinity (kJ/mol)
C[OH+]Cc1cc(=O)cco1  O     781

### COc1ccc(-c2cc(=O)cco2)cc1

ion formed                     atom  proton affinity (kJ/mol)
C[OH+]c1ccc(-c2cc(=O)cco2)cc1  O     763

### CS(=O)(=O)c1cc(=O)cco1

ion formed                  atom  proton affinity (kJ/mol)
CS(=O)(=[OH+])c1cc(=O)cco1  O     776

### CS(=O)c1cc(=O)cco1

ion formed              atom  proton affinity (kJ/mol)
CS(=[OH+])c1cc(=O)cco1  O     849

### CSc1cc(=O)cco1

ion formed          atom  proton affinity (kJ/mol)
C[SH+]c1cc(=O)cco1  S     778